Conformers, calculated (isolated molecules, atoms numbered as in the SMILES, hydrogens last, machine-learned potential, ±0.4 kJ/mol)

NS(=O)(=O)[C@@H]1CN[C@]2(O)N[C@@H](B(O)O)[C@@H](F)C[C@@H]12

{"conformer": "1", "shape": "H19-N1-S2-O3 8°; N1-S2-C5-C6 -63°; N7-C8-O9-H25 -59°; N10-C11-B12-O13 149°; C11-B12-O13-H28 -1°; N7 on C8 equatorial; O9 on C8 axial; B12 on C11 axial; F16 on C15 equatorial; C5 on C18 equatorial", "relative_energy_kj_per_mol": 0.00}
{"conformer": "2", "shape": "H19-N1-S2-O3 47°; N1-S2-C5-C6 -64°; N7-C8-O9-H25 -61°; N10-C11-B12-O13 150°; C11-B12-O13-H28 -1°; N7 on C8 equatorial; O9 on C8 axial; B12 on C11 axial; F16 on C15 equatorial; C5 on C18 equatorial", "relative_energy_kj_per_mol": 6.21}
{"conformer": "3", "shape": "H19-N1-S2-O3 178°; N1-S2-C5-C6 -64°; N7-C8-O9-H25 -49°; N10-C11-B12-O13 135°; C11-B12-O13-H28 178°; N7 on C8 equatorial; O9 on C8 axial; B12 on C11 axial; F16 on C15 equatorial; C5 on C18 equatorial", "relative_energy_kj_per_mol": 34.32}
{"conformer": "4", "shape": "H19-N1-S2-O3 2°; N1-S2-C5-C6 57°; N7-C8-O9-H25 -40°; N10-C11-B12-O13 -170°; C11-B12-O13-H28 -177°; hydrogen bond N10-H···O14 2.26 Å", "relative_energy_kj_per_mol": 36.66}
{"conformer": "5", "shape": "H19-N1-S2-O3 178°; N1-S2-C5-C6 -64°; N7-C8-O9-H25 -42°; N10-C11-B12-O13 9°; C11-B12-O13-H28 179°", "relative_energy_kj_per_mol": 40.64}

Cc1cc(C(N)=O)[nH]c1OC(=O)c1ccccc1

{"conformer": "1", "shape": "C3-C4-C5-N6 1°; C4-C5-N6-H23 18°; N8-C9-O10-C11 0°; C9-O10-C11-O12 1°; O10-C11-C13-C14 -1°; hydrogen bond N8-H···O12 2.09 Å", "relative_energy_kj_per_mol": 0.00}
{"conformer": "2", "shape": "C3-C4-C5-N6 -1°; C4-C5-N6-H23 2°; N8-C9-O10-C11 0°; C9-O10-C11-O12 0°; O10-C11-C13-C14 179°; hydrogen bond N8-H···O12 2.09 Å", "relative_energy_kj_per_mol": 0.29}
{"conformer": "3", "shape": "C3-C4-C5-N6 3°; C4-C5-N6-H23 -9°; N8-C9-O10-C11 120°; C9-O10-C11-O12 -2°; O10-C11-C13-C14 -2°", "relative_energy_kj_per_mol": 2.24}
{"conformer": "4", "shape": "C3-C4-C5-N6 -166°; C4-C5-N6-H23 32°; N8-C9-O10-C11 1°; C9-O10-C11-O12 0°; O10-C11-C13-C14 -2°; hydrogen bond N8-H···O12 2.03 Å", "relative_energy_kj_per_mol": 13.24}
{"conformer": "5", "shape": "C3-C4-C5-N6 162°; C4-C5-N6-H23 -172°; N8-C9-O10-C11 114°; C9-O10-C11-O12 -3°; O10-C11-C13-C14 178°", "relative_energy_kj_per_mol": 21.08}

NC[C@@H]1C[C@@H](O)CCC1=O

{"conformer": "1", "shape": "H11-N1-C2-C3 76°; N1-C2-C3-C4 60°; C4-C5-O6-H19 -61°", "relative_energy_kj_per_mol": 0.00}
{"conformer": "2", "shape": "H11-N1-C2-C3 -167°; N1-C2-C3-C4 60°; C4-C5-O6-H19 -175°", "relative_energy_kj_per_mol": 0.20}
{"conformer": "3", "shape": "H11-N1-C2-C3 -73°; N1-C2-C3-C4 -172°; C4-C5-O6-H19 -177°", "relative_energy_kj_per_mol": 1.61}
{"conformer": "4", "shape": "H11-N1-C2-C3 59°; N1-C2-C3-C4 -172°; C4-C5-O6-H19 -175°", "relative_energy_kj_per_mol": 3.55}
{"conformer": "5", "shape": "H11-N1-C2-C3 58°; N1-C2-C3-C4 61°; C4-C5-O6-H19 -175°", "relative_energy_kj_per_mol": 5.76}

NC[C@@H]1C[C@H](O)CCC1=O

{"conformer": "1", "shape": "H11-N1-C2-C3 -160°; N1-C2-C3-C4 69°; C4-C5-O6-H19 -37°; hydrogen bond O6-H···N1 1.87 Å", "relative_energy_kj_per_mol": 0.00}
{"conformer": "2", "shape": "H11-N1-C2-C3 169°; N1-C2-C3-C4 -171°; C4-C5-O6-H19 -179°", "relative_energy_kj_per_mol": 1.51}
{"conformer": "3", "shape": "H11-N1-C2-C3 -166°; N1-C2-C3-C4 61°; C4-C5-O6-H19 -179°", "relative_energy_kj_per_mol": 3.36}
{"conformer": "4", "shape": "H11-N1-C2-C3 59°; N1-C2-C3-C4 -172°; C4-C5-O6-H19 59°", "relative_energy_kj_per_mol": 4.90}
{"conformer": "5", "shape": "H11-N1-C2-C3 59°; N1-C2-C3-C4 -172°; C4-C5-O6-H19 -180°", "relative_energy_kj_per_mol": 5.11}

CN(c1nnc(O)cc1Cl)[C@@H]1CC[C@@](F)(C(=O)O)[C@@H]2CSCC[C@@H]12

{"conformer": "1", "shape": "C1-N2-C3-N4 17°; N5-C6-O7-H28 0°; C1-N2-C11-C12 77°; C13-C14-C16-O17 65°; C14-C16-O18-H35 -1°; N2 on C11 equatorial; F15 on C14 axial; C16 on C14 equatorial; C20 on C19 equatorial; C23 on C24 equatorial; C14 on C19 equatorial; C11 on C24 equatorial", "relative_energy_kj_per_mol": 0.00}
{"conformer": "2", "shape": "C1-N2-C3-N4 17°; N5-C6-O7-H28 0°; C1-N2-C11-C12 77°; C13-C14-C16-O17 66°; C14-C16-O18-H35 179°; N2 on C11 equatorial; F15 on C14 axial; C16 on C14 equatorial; C20 on C19 equatorial; C23 on C24 equatorial; C14 on C19 equatorial; C11 on C24 equatorial", "relative_energy_kj_per_mol": 0.87}
{"conformer": "3", "shape": "C1-N2-C3-N4 -118°; N5-C6-O7-H28 0°; C1-N2-C11-C12 52°; C13-C14-C16-O17 67°; C14-C16-O18-H35 179°; N2 on C11 equatorial; F15 on C14 axial; C16 on C14 equatorial; C20 on C19 equatorial; C23 on C24 equatorial; C14 on C19 equatorial; C11 on C24 equatorial", "relative_energy_kj_per_mol": 6.33}
{"conformer": "4", "shape": "C1-N2-C3-N4 34°; N5-C6-O7-H28 0°; C1-N2-C11-C12 -104°; C13-C14-C16-O17 63°; C14-C16-O18-H35 179°; N2 on C11 equatorial; F15 on C14 axial; C16 on C14 equatorial; C20 on C19 equatorial; C23 on C24 equatorial; C14 on C19 equatorial; C11 on C24 equatorial", "relative_energy_kj_per_mol": 19.82}
{"conformer": "5", "shape": "C1-N2-C3-N4 -20°; N5-C6-O7-H28 0°; C1-N2-C11-C12 -98°; C13-C14-C16-O17 -115°; C14-C16-O18-H35 -179°; N2 on C11 equatorial; F15 on C14 axial; C16 on C14 equatorial; C20 on C19 equatorial; C23 on C24 equatorial; C14 on C19 equatorial; C11 on C24 equatorial", "relative_energy_kj_per_mol": 23.85}

CN(c1nnc(O)cc1Cl)[C@@H]1CC[C@@](F)(C(=O)O)[C@@H]2CSCC[C@H]12

{"conformer": "1", "shape": "C1-N2-C3-N4 103°; N5-C6-O7-H28 0°; C1-N2-C11-C12 174°; C13-C14-C16-O17 69°; C14-C16-O18-H35 -2°", "relative_energy_kj_per_mol": 0.00}
{"conformer": "2", "shape": "C1-N2-C3-N4 103°; N5-C6-O7-H28 0°; C1-N2-C11-C12 174°; C13-C14-C16-O17 68°; C14-C16-O18-H35 179°", "relative_energy_kj_per_mol": 0.82}
{"conformer": "3", "shape": "C1-N2-C3-N4 -105°; N5-C6-O7-H28 -1°; C1-N2-C11-C12 -47°; C13-C14-C16-O17 -112°; C14-C16-O18-H35 -179°", "relative_energy_kj_per_mol": 2.71}
{"conformer": "4", "shape": "C1-N2-C3-N4 21°; N5-C6-O7-H28 0°; C1-N2-C11-C12 37°; C13-C14-C16-O17 68°; C14-C16-O18-H35 -2°", "relative_energy_kj_per_mol": 4.69}
{"conformer": "5", "shape": "C1-N2-C3-N4 -107°; N5-C6-O7-H28 0°; C1-N2-C11-C12 31°; C13-C14-C16-O17 68°; C14-C16-O18-H35 179°", "relative_energy_kj_per_mol": 10.17}